Enthalpies of homolysis, calculated (isolated molecules, 298.15 K, from a machine-learned potential, ±0.02 eV):

**NC(Cl)C(=O)OCCl**

bond	radicals formed	enthalpy of homolysis (eV)
N-H	[NH]C(Cl)C(=O)OCCl + hydrogen atom, [H]	4.561
C-H	NC(Cl)C(=O)O[CH]Cl + hydrogen atom, [H]	4.226
C-O	NC(Cl)[C]=O + [O]CCl	4.148
C-O	NC(Cl)C([O])=O + [CH2]Cl	3.784
C-C	N[CH]Cl + O=[C]OCCl	3.711
C-H	N[C](Cl)C(=O)OCCl + hydrogen atom, [H]	3.637
C-N	amino radical, [NH2] + O=C([CH]Cl)OCCl	3.543
C-Cl	[CH2]OC(=O)C(N)Cl + chlorine atom, [Cl]	3.502
C-Cl	N[CH]C(=O)OCCl + chlorine atom, [Cl]	2.819

**NC(Cl)C(=O)OCF**

bond	radicals formed	enthalpy of homolysis (eV)
C-F	[CH2]OC(=O)C(N)Cl + fluorine atom, [F]	4.977
N-H	[NH]C(Cl)C(=O)OCF + hydrogen atom, [H]	4.625
C-H	NC(Cl)C(=O)O[CH]F + hydrogen atom, [H]	4.425
C-O	NC(Cl)C([O])=O + [CH2]F	4.182
C-O	NC(Cl)[C]=O + [O]CF	4.132
C-C	N[CH]Cl + O=[C]OCF	3.745
C-H	N[C](Cl)C(=O)OCF + hydrogen atom, [H]	3.617
C-N	amino radical, [NH2] + O=C([CH]Cl)OCF	3.605
C-Cl	N[CH]C(=O)OCF + chlorine atom, [Cl]	2.817

**NC(Cl)C(=O)OC[N+](=O)[O-]**

bond	radicals formed	enthalpy of homolysis (eV)
N-H	[NH]C(Cl)C(=O)OC[N+](=O)[O-] + hydrogen atom, [H]	4.635
C-H	NC(Cl)C(=O)O[CH][N+](=O)[O-] + hydrogen atom, [H]	4.376
C-O	NC(Cl)[C]=O + [O]C[N+](=O)[O-]	4.297
C-O	NC(Cl)C([O])=O + [CH2][N+](=O)[O-]	3.878
C-C	N[CH]Cl + O=[C]OC[N+](=O)[O-]	3.867
C-N	amino radical, [NH2] + O=C([CH]Cl)OC[N+](=O)[O-]	3.593
C-H	N[C](Cl)C(=O)OC[N+](=O)[O-] + hydrogen atom, [H]	3.586
C-Cl	N[CH]C(=O)OC[N+](=O)[O-] + chlorine atom, [Cl]	2.772
C-N	[CH2]OC(=O)C(N)Cl + O=[N+][O-]	2.514

**NC(Cl)C(=O)OCc1ccccc1**

bond	radicals formed	enthalpy of homolysis (eV)
C-H	NC(Cl)C(=O)OCc1[c]cccc1 + hydrogen atom, [H]	4.903
C-H	NC(Cl)C(=O)OCc1c[c]ccc1 + hydrogen atom, [H]	4.894
C-H	NC(Cl)C(=O)OCc1cc[c]cc1 + hydrogen atom, [H]	4.893
N-H	[NH]C(Cl)C(=O)OCc1ccccc1 + hydrogen atom, [H]	4.606
C-C	[CH2]OC(=O)C(N)Cl + phenyl radical, [c]1ccccc1	4.450
C-O	NC(Cl)[C]=O + [O]Cc1ccccc1	4.410
C-H	NC(Cl)C(=O)O[CH]c1ccccc1 + hydrogen atom, [H]	3.777
C-C	N[CH]Cl + O=[C]OCc1ccccc1	3.766
C-H	N[C](Cl)C(=O)OCc1ccccc1 + hydrogen atom, [H]	3.698
C-N	amino radical, [NH2] + O=C([CH]Cl)OCc1ccccc1	3.636
C-O	NC(Cl)C([O])=O + benzyl radical, [CH2]c1ccccc1	3.473
C-Cl	N[CH]C(=O)OCc1ccccc1 + chlorine atom, [Cl]	2.905